A distorted molecule, calculated positions (Å) and forces (meV/Å, ±9). Atoms in the order of the SMILES, hydrogens last

CN(C)CNC(=O)[C@H](N)c1ccc(N)cc1:

Energy above the relaxed shape: 5691 meV

C1: at (0.511, 1.945, -1.307); force (-460, -5338, 3582)
N2: at (-0.358, 2.621, -0.484); force (161, 8066, 1430)
C3: at (-0.257, 4.184, -1.032); force (2118, -3409, 1577)
C4: at (-1.749, 2.385, -0.412); force (1528, -5427, -96)
N5: at (-1.850, 0.991, 0.346); force (1363, 8531, 3811)
C6: at (-1.883, -0.145, -0.205); force (-1105, -2815, 4096)
O7: at (-2.250, -0.361, -1.297); force (-540, -1502, -4269)
C8: at (-1.638, -1.263, 0.943); force (-1328, -312, -4641)
N9: at (-1.928, -0.823, 2.307); force (2904, -1914, -341)
C10: at (-0.190, -1.539, 0.544); force (-6029, -3734, -1355)
C11: at (0.092, -2.520, -0.438); force (-3223, -893, -3294)
C12: at (1.341, -2.946, -0.717); force (-1096, -179, -1048)
C13: at (2.311, -2.432, 0.074); force (1927, -281, 1050)
N14: at (3.565, -2.772, -0.347); force (5945, 3808, 4737)
C15: at (2.041, -1.612, 1.140); force (1402, 1342, 2224)
C16: at (0.680, -1.199, 1.404); force (7853, 1818, 2953)
H17: at (0.096, 1.801, -2.225); force (-425, -342, -3291)
H18: at (1.520, 2.267, -1.216); force (552, 409, -224)
H19: at (0.418, 0.890, -0.736); force (1054, 1394, -1874)
H20: at (0.795, 4.518, -0.982); force (-372, -588, -141)
H21: at (-0.746, 4.768, -0.333); force (-1574, 1262, 869)
H22: at (-0.578, 4.158, -2.033); force (-771, 415, -1160)
H23: at (-2.160, 2.149, -1.353); force (-938, -79, -1415)
H24: at (-2.303, 3.102, 0.091); force (-624, 1282, 1094)
H25: at (-1.467, 1.157, 1.348); force (-928, -1153, -2391)
H26: at (-2.364, -2.076, 0.499); force (1500, 1003, 1209)
H27: at (-2.909, -0.837, 2.318); force (-1496, -63, 743)
H28: at (-1.528, -1.627, 2.888); force (-1114, 1600, -570)
H29: at (-0.712, -2.936, -1.227); force (1339, 1303, 2337)
H30: at (1.648, -3.552, -1.578); force (-593, 102, 471)
H31: at (4.456, -2.607, 0.502); force (-3682, -107, -3102)
H32: at (3.867, -3.620, -0.652); force (-367, -3073, -1329)
H33: at (2.951, -1.246, 1.837); force (-2283, -883, -1723)
H34: at (0.606, -0.476, 2.205); force (-703, -244, 85)